Conformers (computed, gas phase, atoms numbered as in the SMILES, hydrogens last, from a machine-learned potential, ±0.4 kJ/mol)

C[C@H](C1CCCCC1)[C@H]1CC[C@H]2CCCCC[C@H]2C1:

conformer: shape, energy above the lowest (kJ/mol)
1: C1-C2-C3-C4 63°; C1-C2-C9-C10 -64°; C2 on C3 equatorial; C2 on C9 equatorial; C13 on C12 axial; C17 on C18 equatorial, 0.0
2: C1-C2-C3-C4 59°; C1-C2-C9-C10 -58°, 7.7
3: C1-C2-C3-C4 -66°; C1-C2-C9-C10 46°; C2 on C3 equatorial; C2 on C9 equatorial; C13 on C12 axial; C17 on C18 equatorial, 8.4
4: C1-C2-C3-C4 -178°; C1-C2-C9-C10 -67°; C2 on C3 equatorial; C2 on C9 equatorial; C13 on C12 axial; C17 on C18 equatorial, 9.0
5: C1-C2-C3-C4 147°; C1-C2-C9-C10 -178°; C2 on C3 equatorial; C2 on C9 equatorial; C13 on C12 axial; C17 on C18 equatorial, 9.7

C[C@H](C1CCCCC1)[C@@H]1CC[C@H]2CCCCC[C@H]2C1:

1: C1-C2-C3-C4 57°; C1-C2-C9-C10 70°, 0.0
2: C1-C2-C3-C4 -43°; C1-C2-C9-C10 -163°, 3.9
3: C1-C2-C3-C4 -39°; C1-C2-C9-C10 68°, 4.7
4: C1-C2-C3-C4 179°; C1-C2-C9-C10 70°, 5.3
5: C1-C2-C3-C4 -179°; C1-C2-C9-C10 68°, 6.5

C[C@H](C1CCCCC1)[C@H]1CCCCO1:

1: C1-C2-C3-C4 71°; C1-C2-C9-C10 -56°; C2 on C3 equatorial; C2 on C9 equatorial, 0.0
2: C1-C2-C3-C4 159°; C1-C2-C9-C10 -80°; C2 on C3 equatorial; C2 on C9 equatorial, 2.5
3: C1-C2-C3-C4 56°; C1-C2-C9-C10 78°; C2 on C3 equatorial; C2 on C9 equatorial, 5.7
4: C1-C2-C3-C4 -66°; C1-C2-C9-C10 180°; C2 on C3 equatorial; C2 on C9 axial, 10.6

C[C@H](C1CCCCC1)n1cnnn1:

1: C1-C2-C3-C4 -178°; C1-C2-N9-C10 -119°; C2 on C3 equatorial, 0.0
2: C1-C2-C3-C4 -58°; C1-C2-N9-C10 -133°; C2 on C3 equatorial, 2.4
3: C1-C2-C3-C4 73°; C1-C2-N9-C10 -138°; C2 on C3 equatorial, 5.2
4: C1-C2-C3-C4 59°; C1-C2-N9-C10 59°; C2 on C3 axial, 6.7
5: C1-C2-C3-C4 -177°; C1-C2-N9-C10 -133°; C2 on C3 axial, 19.1

C[C@H](C1CCCCCC1)[C@H]1C[C@@H]2[C@@H]3CCCC[C@@H]3O[C@H]2N1:

1: C1-C2-C3-C4 59°; C1-C2-C10-C11 -170°; C12 on C13 equatorial; O19 on C18 axial, 0.0
2: C1-C2-C3-C4 78°; C1-C2-C10-C11 -171°, 2.8
3: C1-C2-C3-C4 -72°; C1-C2-C10-C11 -69°; C12 on C13 equatorial; O19 on C18 axial, 2.9
4: C1-C2-C3-C4 -171°; C1-C2-C10-C11 -57°, 5.7
5: C1-C2-C3-C4 -57°; C1-C2-C10-C11 -61°, 6.2

C[C@H](C1CCCCCC1)[C@@H]1C[C@@H]2[C@H]3CCCC[C@H]3O[C@@H]2N1:

1: C1-C2-C3-C4 63°; C1-C2-C10-C11 -63°; C12 on C13 equatorial; O19 on C18 axial, 0.0
2: C1-C2-C3-C4 -82°; C1-C2-C10-C11 -62°; C12 on C13 equatorial; O19 on C18 axial, 6.2
3: C1-C2-C3-C4 65°; C1-C2-C10-C11 174°; C12 on C13 equatorial; O19 on C18 axial, 10.1
4: C1-C2-C3-C4 77°; C1-C2-C10-C11 54°; C12 on C13 equatorial; O19 on C18 axial, 10.5
5: C1-C2-C3-C4 -55°; C1-C2-C10-C11 64°; C12 on C13 equatorial; O19 on C18 axial, 11.8